**Computed conformers of C=CC=C=CCc1ccc([N+](=O)[O-])cc1 (gas phase, atoms numbered as in the SMILES, hydrogens last, ±0.1 kcal/mol)**

| conformer | shape | relative energy (kcal/mol) |
| --- | --- | --- |
| 1 | C1-C2-C3-C4 179°; C4-C5-C6-C7 1°; C5-C6-C7-C8 -88°; C9-C10-N11-O12 -179° | 0.00 |
| 2 | C1-C2-C3-C4 -180°; C4-C5-C6-C7 -115°; C5-C6-C7-C8 75°; C9-C10-N11-O12 0° | 0.43 |
| 3 | C1-C2-C3-C4 -180°; C4-C5-C6-C7 -112°; C5-C6-C7-C8 -103°; C9-C10-N11-O12 -179° | 0.44 |
| 4 | C1-C2-C3-C4 -180°; C4-C5-C6-C7 -114°; C5-C6-C7-C8 -96°; C9-C10-N11-O12 -179° | 0.58 |